# Conformers, calculated (isolated molecules, atoms numbered as in the SMILES, hydrogens last, ±0.004 eV)

## C#CC[C@@H]1[C@@H](F)[C@@](/N=C/c2nnns2)(SCCCl)[C@@H]1B(O)O

conformer,shape,relative energy (eV)
1,C2-C3-C4-C5 165°; C5-C7-N8-C9 146°; N8-C9-C10-N11 -179°; C5-C7-S15-C16 -71°; C7-S15-C16-C17 118°,0.000
2,C2-C3-C4-C5 -177°; C5-C7-N8-C9 104°; N8-C9-C10-N11 -179°; C5-C7-S15-C16 148°; C7-S15-C16-C17 58°; hydrogen bond O22-H···N8 1.88 Å,0.031
3,C2-C3-C4-C5 -64°; C5-C7-N8-C9 118°; N8-C9-C10-N11 180°; C5-C7-S15-C16 170°; C7-S15-C16-C17 -93°,0.246
4,C2-C3-C4-C5 166°; C5-C7-N8-C9 122°; N8-C9-C10-N11 -13°; C5-C7-S15-C16 155°; C7-S15-C16-C17 153°,0.285
5,C2-C3-C4-C5 51°; C5-C7-N8-C9 105°; N8-C9-C10-N11 178°; C5-C7-S15-C16 153°; C7-S15-C16-C17 60°,0.319

## C#CC[C@@H]1[C@@H](F)[C@@](/N=C\c2nnns2)(SCCCl)[C@@H]1B(O)O

conformer,shape,relative energy (eV)
1,C2-C3-C4-C5 165°; C5-C7-N8-C9 -174°; N8-C9-C10-N11 60°; C5-C7-S15-C16 -70°; C7-S15-C16-C17 -105°; hydrogen bond O21-H···N11 1.97 Å,0.000
2,C2-C3-C4-C5 173°; C5-C7-N8-C9 -164°; N8-C9-C10-N11 59°; C5-C7-S15-C16 -68°; C7-S15-C16-C17 -60°,0.026
3,C2-C3-C4-C5 169°; C5-C7-N8-C9 -149°; N8-C9-C10-N11 141°; C5-C7-S15-C16 -72°; C7-S15-C16-C17 -138°,0.103
4,C2-C3-C4-C5 161°; C5-C7-N8-C9 176°; N8-C9-C10-N11 -114°; C5-C7-S15-C16 -80°; C7-S15-C16-C17 -160°,0.253

## CC(=O)Nc1ccc2nnc(/C=C\c3c[nH]nn3)nc2c1

conformer,shape,relative energy (eV)
1,C1-C2-N4-C5 -177°; C2-N4-C5-C6 179°; N10-C11-C12-C13 178°; C12-C13-C14-C15 2°,0.000
2,C1-C2-N4-C5 179°; C2-N4-C5-C6 -179°; N10-C11-C12-C13 -179°; C12-C13-C14-C15 0°,0.001
3,C1-C2-N4-C5 -178°; C2-N4-C5-C6 6°; N10-C11-C12-C13 0°; C12-C13-C14-C15 0°,0.014
4,C1-C2-N4-C5 -177°; C2-N4-C5-C6 -180°; N10-C11-C12-C13 2°; C12-C13-C14-C15 -2°,0.016

## CO[C@@H]1C[C@@H]([N+](=O)[O-])C[C@H](S(=O)(=O)[C@@]2(CO)OCC[C@H](NO)O2)C1

conformer,shape,relative energy (eV)
1,C1-O2-C3-C4 -162°; C4-C5-N6-O7 -97°; C9-C10-S11-O12 -46°; C10-S11-C14-C15 42°; S11-C14-C15-O16 46°,0.000
2,C1-O2-C3-C4 -166°; C4-C5-N6-O7 -2°; C9-C10-S11-O12 -166°; C10-S11-C14-C15 177°; S11-C14-C15-O16 -162°,0.007
3,C1-O2-C3-C4 -77°; C4-C5-N6-O7 -48°; C9-C10-S11-O12 -177°; C10-S11-C14-C15 41°; S11-C14-C15-O16 48°,0.019
4,C1-O2-C3-C4 -164°; C4-C5-N6-O7 124°; C9-C10-S11-O12 54°; C10-S11-C14-C15 -55°; S11-C14-C15-O16 78°,0.027
5,C1-O2-C3-C4 -163°; C4-C5-N6-O7 66°; C9-C10-S11-O12 -39°; C10-S11-C14-C15 168°; S11-C14-C15-O16 -76°; hydrogen bond O16-H···O13 2.03 Å,0.150

## O[C@H](CCF)[C@@H](O)c1ccc(Cl)cc1

conformer,shape,relative energy (eV)
1,H15-O1-C2-C3 -43°; O1-C2-C3-C4 71°; C2-C3-C4-F5 -60°; O1-C2-C6-O7 60°; C2-C6-O7-H22 -48°; hydrogen bond O7-H···O1 2.22 Å,0.000
2,H15-O1-C2-C3 -76°; O1-C2-C3-C4 46°; C2-C3-C4-F5 49°; O1-C2-C6-O7 56°; C2-C6-O7-H22 -50°; hydrogen bond O7-H···O1 2.20 Å,0.062
3,H15-O1-C2-C3 100°; O1-C2-C3-C4 -52°; C2-C3-C4-F5 -72°; O1-C2-C6-O7 49°; C2-C6-O7-H22 65°; hydrogen bond O1-H···O7 2.13 Å,0.077
4,H15-O1-C2-C3 -172°; O1-C2-C3-C4 64°; C2-C3-C4-F5 65°; O1-C2-C6-O7 -180°; C2-C6-O7-H22 176°,0.083
5,H15-O1-C2-C3 21°; O1-C2-C3-C4 -62°; C2-C3-C4-F5 61°; O1-C2-C6-O7 55°; C2-C6-O7-H22 -53°,0.087

## COCC(=O)Cc1ccccc1

conformer,shape,relative energy (eV)
1,C1-O2-C3-C4 172°; O2-C3-C4-O5 153°; C3-C4-C6-C7 -68°; C4-C6-C7-C8 105°,0.000
2,C1-O2-C3-C4 -74°; O2-C3-C4-O5 147°; C3-C4-C6-C7 -69°; C4-C6-C7-C8 98°,0.021
3,C1-O2-C3-C4 -84°; O2-C3-C4-O5 149°; C3-C4-C6-C7 90°; C4-C6-C7-C8 61°,0.024
4,C1-O2-C3-C4 -72°; O2-C3-C4-O5 -6°; C3-C4-C6-C7 -80°; C4-C6-C7-C8 118°,0.047